## Effects of one substituent (computed, gas phase, 298.15 K, machine-learned potential, ±0.02 eV)

### Addition of methanol to the carbonyl group with CO

substituent,molecule,product,reaction enthalpy (eV)
hydroxy,C=CCC(=O)CO,C=CCC(O)(CO)OC,-0.472
cyclopropyl,C=CCC(=O)CC1CC1,C=CCC(O)(CC1CC1)OC,-0.456
mercapto,C=CCC(=O)CS,C=CCC(O)(CS)OC,-0.551
tert-butyl,C=CCC(=O)CC(C)(C)C,C=CCC(O)(CC(C)(C)C)OC,-0.277
methoxycarbonyl,C=CCC(=O)CC(=O)OC,C=CCC(O)(CC(=O)OC)OC,-0.557
chloro,C=CCC(=O)CCl,C=CCC(O)(CCl)OC,-0.561
trifluoromethyl,C=CCC(=O)CC(F)(F)F,C=CCC(O)(CC(F)(F)F)OC,-0.471
aminomethyl,C=CCC(=O)CCN,C=CCC(O)(CCN)OC,-0.403
vinyl,C=CCC(=O)CC=C,C=CCC(O)(CC=C)OC,-0.472
methoxy,C=CCC(=O)COC,C=CCC(O)(COC)OC,-0.490
amino,C=CCC(=O)CN,C=CCC(O)(CN)OC,-0.550
carboxy,C=CCC(=O)CC(=O)O,C=CCC(O)(CC(=O)O)OC,-0.520
carbamoyl,C=CCC(=O)CC(N)=O,C=CCC(O)(CC(N)=O)OC,-0.556
ethynyl,C#CCC(=O)CC=C,C#CCC(O)(CC=C)OC,-0.442
phenyl,C=CCC(=O)Cc1ccccc1,C=CCC(O)(Cc1ccccc1)OC,-0.456
benzyl,C=CCC(=O)CCc1ccccc1,C=CCC(O)(CCc1ccccc1)OC,-0.415
cyano,C=CCC(=O)CC#N,C=CCC(O)(CC#N)OC,-0.520
methylsulfonyl,C=CCC(=O)CS(C)(=O)=O,C=CCC(O)(CS(C)(=O)=O)OC,-0.407
ethyl,C=CCC(=O)CCC,C=CCC(O)(CCC)OC,-0.439
bromo,C=CCC(=O)CBr,C=CCC(O)(CBr)OC,-0.542

### Bond dissociation enthalpy

substituent,molecule,product,bond dissociation enthalpy (eV)
aminomethyl,NCCC(=O)Cc1ccccc1,[CH2]CN + O=[C]Cc1ccccc1,3.736
methylsulfonyl,CS(=O)(=O)CC(=O)Cc1ccccc1,[CH2]S(C)(=O)=O + O=[C]Cc1ccccc1,3.780
4-aminophenyl,Nc1ccc(CC(=O)Cc2ccccc2)cc1,[CH2]c1ccc(N)cc1 + O=[C]Cc1ccccc1,3.152
phenyl,O=C(Cc1ccccc1)Cc1ccccc1,O=[C]Cc1ccccc1 + [CH2]c1ccccc1,3.164
chloro,O=C(CCl)Cc1ccccc1,O=[C]Cc1ccccc1 + [CH2]Cl,3.500
methoxy,COCC(=O)Cc1ccccc1,[CH2]OC + O=[C]Cc1ccccc1,3.462
hydroxy,O=C(CO)Cc1ccccc1,O=[C]Cc1ccccc1 + [CH2]O,3.586
nitrosooxy,O=NOCC(=O)Cc1ccccc1,[CH2]ON=O + O=[C]Cc1ccccc1,3.499
hydroxymethyl,O=C(CCO)Cc1ccccc1,O=[C]Cc1ccccc1 + [CH2]CO,3.774
methyl,CCC(=O)Cc1ccccc1,[CH2]C + O=[C]Cc1ccccc1,3.656
isopropyl,CC(C)CC(=O)Cc1ccccc1,[CH2]C(C)C + O=[C]Cc1ccccc1,3.698
bromo,O=C(CBr)Cc1ccccc1,O=[C]Cc1ccccc1 + [CH2]Br,3.572
silyl,O=C(C[SiH3])Cc1ccccc1,O=[C]Cc1ccccc1 + [CH2][SiH3],3.642
H,(2-oxopropyl)benzene (CC(=O)Cc1ccccc1),[CH3] + O=[C]Cc1ccccc1,3.679
azido,[N-]=[N+]=NCC(=O)Cc1ccccc1,[CH2]N=[N+]=[N-] + O=[C]Cc1ccccc1,3.227
acetoxy,CC(=O)OCC(=O)Cc1ccccc1,[CH2]OC(C)=O + O=[C]Cc1ccccc1,3.575
amino,NCC(=O)Cc1ccccc1,[CH2]N + O=[C]Cc1ccccc1,3.375
benzyl,O=C(CCc1ccccc1)Cc1ccccc1,O=[C]Cc1ccccc1 + [CH2]Cc1ccccc1,3.785
trifluoromethyl,O=C(Cc1ccccc1)CC(F)(F)F,O=[C]Cc1ccccc1 + [CH2]C(F)(F)F,3.656
methoxycarbonyl,COC(=O)CC(=O)Cc1ccccc1,[CH2]C(=O)OC + O=[C]Cc1ccccc1,3.462

substituent,molecule,product,bond dissociation enthalpy (eV)
amino,Nc1cccc2ccc(C(=O)O)cc12,Nc1cccc2ccc(C(=O)O)[c]c12 + [H],4.863
tert-butyl,CC(C)(C)c1cccc2ccc(C(=O)O)cc12,CC(C)(C)c1cccc2ccc(C(=O)O)[c]c12 + [H],4.717
acetoxy,CC(=O)Oc1cccc2ccc(C(=O)O)cc12,CC(=O)Oc1cccc2ccc(C(=O)O)[c]c12 + [H],4.952
ethyl,CCc1cccc2ccc(C(=O)O)cc12,CCc1cccc2ccc(C(=O)O)[c]c12 + [H],4.891
trifluoromethyl,O=C(O)c1ccc2cccc(C(F)(F)F)c2c1,O=C(O)c1[c]c2c(C(F)(F)F)cccc2cc1 + [H],4.949
chloro,O=C(O)c1ccc2cccc(Cl)c2c1,O=C(O)c1[c]c2c(Cl)cccc2cc1 + [H],4.972
hydroxy,O=C(O)c1ccc2cccc(O)c2c1,O=C(O)c1[c]c2c(O)cccc2cc1 + [H],4.896
carboxy,O=C(O)c1ccc2cccc(C(=O)O)c2c1,O=C(O)c1[c]c2c(C(=O)O)cccc2cc1 + [H],4.918
cyano,N#Cc1cccc2ccc(C(=O)O)cc12,N#Cc1cccc2ccc(C(=O)O)[c]c12 + [H],5.002
acetyl,CC(=O)c1cccc2ccc(C(=O)O)cc12,CC(=O)c1cccc2ccc(C(=O)O)[c]c12 + [H],4.881
cyclopropyl,O=C(O)c1ccc2cccc(C3CC3)c2c1,O=C(O)c1[c]c2c(C3CC3)cccc2cc1 + [H],4.920
carbamoyl,NC(=O)c1cccc2ccc(C(=O)O)cc12,NC(=O)c1cccc2ccc(C(=O)O)[c]c12 + [H],4.830
methylsulfonyl,CS(=O)(=O)c1cccc2ccc(C(=O)O)cc12,CS(=O)(=O)c1cccc2ccc(C(=O)O)[c]c12 + [H],4.927
methylthio,CSc1cccc2ccc(C(=O)O)cc12,CSc1cccc2ccc(C(=O)O)[c]c12 + [H],4.934
methyl,Cc1cccc2ccc(C(=O)O)cc12,Cc1cccc2ccc(C(=O)O)[c]c12 + [H],4.910
ethynyl,C#Cc1cccc2ccc(C(=O)O)cc12,C#Cc1cccc2ccc(C(=O)O)[c]c12 + [H],4.982
methoxycarbonyl,COC(=O)c1cccc2ccc(C(=O)O)cc12,COC(=O)c1cccc2ccc(C(=O)O)[c]c12 + [H],4.918
methoxy,COc1cccc2ccc(C(=O)O)cc12,COc1cccc2ccc(C(=O)O)[c]c12 + [H],4.981
isopropyl,CC(C)c1cccc2ccc(C(=O)O)cc12,CC(C)c1cccc2ccc(C(=O)O)[c]c12 + [H],4.868
aminomethyl,NCc1cccc2ccc(C(=O)O)cc12,NCc1cccc2ccc(C(=O)O)[c]c12 + [H],4.869